Dissociation curves, computed (gas phase, molecules kept rigid in the shapes that they have in contact, zero with the same shapes far apart, ±0.1 kcal/mol):

**Cc1ccccc1 and ClCl, C···Cl**

| distance (Å) | interaction energy (kcal/mol) |
| --- | --- |
| 2.67 | -1.5 |
| 2.87 | -3.2 |
| 3.07 | -3.6 |
| 3.27 | -3.4 |
| 3.47 | -2.9 |
| 3.77 | -2.2 |
| 4.07 | -1.6 |
| 4.57 | -1.0 |
| 5.07 | -0.6 |
| 6.07 | -0.2 |
| 7.07 | -0.1 |
| 9.07 | 0.0 |

**P/C=C/CCl and COC, Cl···H**

| distance (Å) | interaction energy (kcal/mol) |
| --- | --- |
| 2.50 | -2.6 |
| 2.70 | -4.3 |
| 2.90 | -4.6 |
| 3.10 | -4.4 |
| 3.30 | -4.0 |
| 3.60 | -3.2 |
| 3.90 | -2.5 |
| 4.40 | -1.6 |
| 4.90 | -1.1 |
| 5.90 | -0.5 |
| 6.90 | -0.3 |
| 8.90 | -0.1 |

**CCCC and C1CCCC1, C···C**

| distance (Å) | interaction energy (kcal/mol) |
| --- | --- |
| 3.51 | -1.0 |
| 3.71 | -2.0 |
| 3.91 | -2.2 |
| 4.11 | -2.1 |
| 4.31 | -1.8 |
| 4.61 | -1.4 |
| 4.91 | -1.0 |
| 5.41 | -0.6 |
| 5.91 | -0.3 |
| 6.91 | -0.1 |
| 7.91 | -0.1 |
| 9.91 | 0.0 |

**[SiH3][C@@H]1CCO1 and CN(C)C, Si···N**

| distance (Å) | interaction energy (kcal/mol) |
| --- | --- |
| 2.31 | -4.3 |
| 2.51 | -8.1 |
| 2.71 | -9.0 |
| 2.91 | -8.5 |
| 3.11 | -7.3 |
| 3.41 | -5.4 |
| 3.71 | -3.7 |
| 4.21 | -1.8 |
| 4.71 | -0.8 |
| 5.71 | -0.1 |
| 6.71 | 0.1 |
| 8.71 | 0.1 |

**c1ccncc1 and Fc1ccccc1, C···C**

| distance (Å) | interaction energy (kcal/mol) |
| --- | --- |
| 3.02 | -1.5 |
| 3.22 | -3.2 |
| 3.42 | -3.5 |
| 3.62 | -3.3 |
| 3.82 | -2.9 |
| 4.12 | -2.2 |
| 4.42 | -1.6 |
| 4.92 | -0.9 |
| 5.42 | -0.6 |
| 6.42 | -0.3 |
| 7.42 | -0.1 |
| 9.42 | 0.0 |

**OB(O)CF and CNC(C)=O, H···O**

| distance (Å) | interaction energy (kcal/mol) |
| --- | --- |
| 1.47 | -9.1 |
| 1.67 | -14.0 |
| 1.87 | -15.1 |
| 2.07 | -14.5 |
| 2.27 | -13.2 |
| 2.57 | -10.8 |
| 2.87 | -8.7 |
| 3.37 | -5.9 |
| 3.87 | -4.0 |
| 4.87 | -1.9 |
| 5.87 | -1.0 |
| 7.87 | -0.4 |